**Isomers, computed (gas phase, 298.15 K, from a machine-learned potential, ±0.4 kcal/mol)**

**C16H25FN2O3S**

isomer: relative enthalpy (kcal/mol)
O[C@@H](CO[C@]12CCCCC[C@H]1CCCC2)[C@@H](O)c1nc(F)ns1: 3.0
O[C@@H](CO[C@@]12CCCCC[C@@H]1CCCC2)[C@@H](O)c1nc(F)ns1: 1.7
O[C@@H](CO[C@@]12CCCCC[C@H]1CCCC2)[C@@H](O)c1nc(F)ns1: 0.6
O[C@@H](CO[C@]12CCCCC[C@@H]1CCCC2)[C@@H](O)c1nc(F)ns1: 0.0

**C5H8O4**

O=C(O)[C@@H](O)C[C@H]1CO1: 30.2
O=C(O)C[C@@H](O)[C@@H]1CO1: 28.8
COC(=O)C[C@@H](O)C=O: 17.3
CC(=O)C[C@@H](O)C(=O)O: 0.0